# Calculated reaction thermochemistry (isolated molecules, 298.15 K, ±0.6 kcal/mol)

reaction,heat of reaction (kcal/mol)
COC1CCCS1 + OO -> COC1CCCS1=O + O,-48.4